# Acidities (computed, isolated molecules, 298.15 K, ±1.9 kJ/mol)

## COC1CNCC1Cl

ion formed	atom	deprotonation enthalpy (kJ/mol)
COC1C[N-]CC1Cl	N	1595

## COC1CNCN1

ion formed	atom	deprotonation enthalpy (kJ/mol)
COC1CNC[N-]1	N	1580
COC1C[N-]CN1	N	1614

## COC1CNCNC1

ion formed	atom	deprotonation enthalpy (kJ/mol)
COC1C[N-]CNC1	N	1602

## COC1CNNC1

ion formed	atom	deprotonation enthalpy (kJ/mol)
COC1C[N-]NC1	N	1608

## COC1NCCN1

ion formed	atom	deprotonation enthalpy (kJ/mol)
COC1[N-]CCN1	N	1593

## COC1NCSCC1N

ion formed	atom	deprotonation enthalpy (kJ/mol)
COC1[N-]CSCC1N	N	1550
COC1NCSCC1[NH-]	N	1619

## COC1OCCC1NO

ion formed	atom	deprotonation enthalpy (kJ/mol)
COC1OCCC1N[O-]	O	1563
COC1OCCC1[N-]O	N	1597